# Conformers of CC(C)[C@H](N(C)C(N)=O)S(=O)(=O)c1ncn[nH]1, calculated (isolated molecules, atoms numbered as in the SMILES, hydrogens last, ±0.004 eV)

conformer: shape | energy above the lowest (eV)
1: C1-C2-C4-N5 -178°; C2-C4-N5-C6 -52°; C4-N5-C7-N8 -180°; N5-C7-N8-H29 22°; C2-C4-S10-O11 -83° | 0.000
2: C1-C2-C4-N5 -68°; C2-C4-N5-C6 -70°; C4-N5-C7-N8 177°; N5-C7-N8-H29 19°; C2-C4-S10-O11 -64° | 0.088
3: C1-C2-C4-N5 -49°; C2-C4-N5-C6 -59°; C4-N5-C7-N8 167°; N5-C7-N8-H29 -35°; C2-C4-S10-O11 148° | 0.109
4: C1-C2-C4-N5 -53°; C2-C4-N5-C6 -63°; C4-N5-C7-N8 167°; N5-C7-N8-H29 -36°; C2-C4-S10-O11 31° | 0.131